Calculated positions (Å), a relaxed molecule. Atoms in no particular order

26
C8H14O3S
H -1.372 2.644 0.032
C 1.590 -0.654 -0.261
O -0.997 -1.707 -0.169
H 1.471 2.960 2.500
H 2.230 1.679 0.530
C 1.217 1.669 0.130
H 1.313 -1.429 -2.233
H 1.819 -2.630 -1.039
H -2.071 -4.307 -2.538
C 1.193 -1.757 -1.200
H 1.086 2.489 -0.576
H -1.432 0.872 0.084
O 1.052 0.485 -0.673
C -0.252 -2.155 -1.000
H -2.104 -4.006 -0.778
H -0.245 3.068 2.893
H 0.302 0.862 1.865
H 0.380 3.891 1.467
O -0.594 -3.104 -1.882
H -1.963 1.818 1.474
C 0.468 2.987 2.073
C -1.945 -3.566 -1.758
C -1.230 1.768 0.669
H -2.638 -2.741 -1.895
C 0.182 1.746 1.237
S 2.538 -0.882 1.045

Bonds of each atom but hydrogen, with their lengths:
C2: C10 1.502, O13 1.325, S26 1.630
O3: C14 1.203
C6: H5 1.089, H11 1.090, O13 1.440, C25 1.517
C10: C2 1.502, H7 1.090, H8 1.086, C14 1.512
O13: C2 1.325, C6 1.440
C14: O3 1.203, C10 1.512, O19 1.340
O19: C14 1.340, C22 1.433
C21: H4 1.090, H16 1.090, H18 1.092, C25 1.523
C22: H9 1.083, H15 1.086, O19 1.433, H24 1.086
C23: H1 1.092, H12 1.089, H20 1.090, C25 1.522
C25: C6 1.517, H17 1.091, C21 1.523, C23 1.522
S26: C2 1.630

Double bonds: C2=S26, O3=C14

SMILES: COC(=O)CC(=S)OCC(C)C

Atoms in the order of the SMILES: C22, O19, C14, O3, C10, C2, S26, O13, C6, C25, C21, C23